Calculated conformers (gas phase, atoms numbered as in the SMILES, hydrogens last, ±0.1 kcal/mol):

CC(=O)c1ncccc1C(=O)[C@@H]1CCN[C@@H]2[C@@H](NO)CCO[C@@]21O:

conformer: shape, relative energy (kcal/mol)
- 1: C1-C2-C4-N5 9°; C8-C9-C10-O11 -82°; C9-C10-C12-C13 8°; C16-C17-N18-O19 176°; C17-N18-O19-H40 126°; hydrogen bond O24-H···O11 1.93 Å, 0.00
- 2: C1-C2-C4-N5 -12°; C8-C9-C10-O11 98°; C9-C10-C12-C13 60°; C16-C17-N18-O19 -63°; C17-N18-O19-H40 -125°; C10 on C12 equatorial; C17 on C16 equatorial; O22 on C23 axial; O24 on C23 equatorial; N15 on C16 axial; N18 on C17 axial; O24 on C23 axial; C12 on C23 equatorial; hydrogen bond N18-H···O24 2.10 Å; hydrogen bond O24-H···O3 1.79 Å, 1.00
- 3: C1-C2-C4-N5 24°; C8-C9-C10-O11 53°; C9-C10-C12-C13 165°; C16-C17-N18-O19 -177°; C17-N18-O19-H40 53°; C10 on C12 equatorial; C17 on C16 equatorial; O22 on C23 axial; O24 on C23 equatorial; N15 on C16 axial; N18 on C17 axial; O24 on C23 axial; C12 on C23 equatorial, 2.98
- 4: C1-C2-C4-N5 15°; C8-C9-C10-O11 77°; C9-C10-C12-C13 57°; C16-C17-N18-O19 176°; C17-N18-O19-H40 127°; hydrogen bond O24-H···O3 1.82 Å, 3.87
- 5: C1-C2-C4-N5 12°; C8-C9-C10-O11 63°; C9-C10-C12-C13 -180°; C16-C17-N18-O19 176°; C17-N18-O19-H40 125°, 4.03

CC(=O)c1ncccc1C(=O)[C@@H]1CCN[C@@H]2[C@H](NO)CCO[C@@]21O:

- 1: C1-C2-C4-N5 9°; C8-C9-C10-O11 -82°; C9-C10-C12-C13 8°; C16-C17-N18-O19 55°; C17-N18-O19-H40 -98°; C10 on C12 equatorial; C17 on C16 equatorial; O22 on C23 axial; O24 on C23 equatorial; N15 on C16 axial; N18 on C17 equatorial; O24 on C23 axial; C12 on C23 equatorial; hydrogen bond O24-H···O11 1.91 Å, 0.00
- 2: C1-C2-C4-N5 -29°; C8-C9-C10-O11 108°; C9-C10-C12-C13 76°; C16-C17-N18-O19 78°; C17-N18-O19-H40 -128°; C10 on C12 equatorial; C17 on C16 equatorial; O22 on C23 axial; O24 on C23 equatorial; N15 on C16 axial; N18 on C17 equatorial; O24 on C23 axial; C12 on C23 equatorial; hydrogen bond O24-H···O3 1.80 Å, 2.49
- 3: C1-C2-C4-N5 8°; C8-C9-C10-O11 83°; C9-C10-C12-C13 56°; C16-C17-N18-O19 -173°; C17-N18-O19-H40 -123°; C10 on C12 equatorial; C17 on C16 equatorial; O22 on C23 axial; O24 on C23 equatorial; N15 on C16 axial; N18 on C17 equatorial; O24 on C23 axial; C12 on C23 equatorial; hydrogen bond O24-H···O3 1.83 Å, 2.53
- 4: C1-C2-C4-N5 -13°; C8-C9-C10-O11 94°; C9-C10-C12-C13 -44°; C16-C17-N18-O19 -173°; C17-N18-O19-H40 -123°; C10 on C12 equatorial; C17 on C16 equatorial; O22 on C23 axial; O24 on C23 equatorial; N15 on C16 axial; N18 on C17 equatorial; O24 on C23 axial; C12 on C23 equatorial; hydrogen bond O24-H···O11 1.94 Å, 2.96
- 5: C1-C2-C4-N5 -32°; C8-C9-C10-O11 110°; C9-C10-C12-C13 86°; C16-C17-N18-O19 -59°; C17-N18-O19-H40 -122°; C10 on C12 equatorial; C17 on C16 equatorial; O22 on C23 axial; O24 on C23 equatorial; N15 on C16 axial; N18 on C17 equatorial; O24 on C23 axial; C12 on C23 equatorial; hydrogen bond N15-H···O19 2.08 Å; hydrogen bond O24-H···O3 1.82 Å, 3.88

NC/C=C/C=C/c1ccc(Cl)cc1:

- 1: H14-N1-C2-C3 65°; N1-C2-C3-C4 -124°; C3-C4-C5-C6 179°; C5-C6-C7-C8 -4°, 0.00
- 2: H14-N1-C2-C3 -52°; N1-C2-C3-C4 117°; C3-C4-C5-C6 180°; C5-C6-C7-C8 -6°, 0.10
- 3: H14-N1-C2-C3 59°; N1-C2-C3-C4 1°; C3-C4-C5-C6 180°; C5-C6-C7-C8 176°, 0.12
- 4: H14-N1-C2-C3 68°; N1-C2-C3-C4 7°; C3-C4-C5-C6 -180°; C5-C6-C7-C8 5°, 0.25

NC/C=C/C=C\c1ccc(Cl)cc1:

- 1: H14-N1-C2-C3 -68°; N1-C2-C3-C4 -4°; C3-C4-C5-C6 175°; C5-C6-C7-C8 144°, 0.00
- 2: H14-N1-C2-C3 -175°; N1-C2-C3-C4 -122°; C3-C4-C5-C6 177°; C5-C6-C7-C8 141°, 0.01
- 3: H14-N1-C2-C3 -173°; N1-C2-C3-C4 9°; C3-C4-C5-C6 177°; C5-C6-C7-C8 -40°, 0.37
- 4: H14-N1-C2-C3 178°; N1-C2-C3-C4 124°; C3-C4-C5-C6 176°; C5-C6-C7-C8 142°, 1.53
- 5: H14-N1-C2-C3 51°; N1-C2-C3-C4 -115°; C3-C4-C5-C6 -43°; C5-C6-C7-C8 -46°, 3.68

NC/C=C\C=C/c1ccc(Cl)cc1:

- 1: H14-N1-C2-C3 176°; N1-C2-C3-C4 128°; C3-C4-C5-C6 170°; C5-C6-C7-C8 144°, 0.00
- 2: H14-N1-C2-C3 53°; N1-C2-C3-C4 -116°; C3-C4-C5-C6 -171°; C5-C6-C7-C8 39°, 0.03
- 3: H14-N1-C2-C3 56°; N1-C2-C3-C4 -119°; C3-C4-C5-C6 175°; C5-C6-C7-C8 142°, 0.23
- 4: H14-N1-C2-C3 -173°; N1-C2-C3-C4 -124°; C3-C4-C5-C6 57°; C5-C6-C7-C8 44°, 1.61
- 5: H14-N1-C2-C3 -68°; N1-C2-C3-C4 141°; C3-C4-C5-C6 49°; C5-C6-C7-C8 37°, 1.79

NC/C=C\C=C\c1ccc(Cl)cc1:

- 1: H14-N1-C2-C3 62°; N1-C2-C3-C4 114°; C3-C4-C5-C6 -180°; C5-C6-C7-C8 2°, 0.00
- 2: H14-N1-C2-C3 -67°; N1-C2-C3-C4 124°; C3-C4-C5-C6 -180°; C5-C6-C7-C8 4°, 0.02
- 3: H14-N1-C2-C3 -176°; N1-C2-C3-C4 -132°; C3-C4-C5-C6 -178°; C5-C6-C7-C8 7°, 0.04
- 4: H14-N1-C2-C3 169°; N1-C2-C3-C4 62°; C3-C4-C5-C6 178°; C5-C6-C7-C8 -6°, 0.80
- 5: H14-N1-C2-C3 174°; N1-C2-C3-C4 124°; C3-C4-C5-C6 178°; C5-C6-C7-C8 172°, 1.38